# Computed enthalpies of homolysis (gas phase, 298.15 K, some bonds left out, from a machine-learned potential, ±0.5 kcal/mol)

## C=CCP

bond: radicals formed; enthalpy of homolysis (kcal/mol)
- C-H: [CH]=CCP + hydrogen atom, [H]; 111.3
- C-H: C=[C]CP + hydrogen atom, [H]; 108.2
- C-C: vinyl radical, [CH]=C + [CH2]P; 96.8
- C-H: C=C[CH]P + hydrogen atom, [H]; 84.9
- P-H: C=CC[PH] + hydrogen atom, [H]; 81.6
- C-P: allyl radical, [CH2]C=C + [PH2]; 56.7

## N#Cc1c(O)sc(Cl)c1NN

- C-C: [C]#N + NNc1[c]c(O)sc1Cl; 139.2
- C-O: N#Cc1[c]sc(Cl)c1NN + hydroxyl radical, [OH]; 114.1
- C-N: N#Cc1[c]c(Cl)sc1O + [NH]N; 88.6
- N-H: N#Cc1c(O)sc(Cl)c1N[NH] + hydrogen atom, [H]; 83.1
- N-H: N#Cc1c(O)sc(Cl)c1[N]N + hydrogen atom, [H]; 75.2
- O-H: N#Cc1c([O])sc(Cl)c1NN + hydrogen atom, [H]; 67.9
- N-N: N#Cc1c(O)sc(Cl)c1[NH] + amino radical, [NH2]; 49.7

## C#Cc1ccc(C(=O)O)nn1

- C-C: [C]#C + O=C(O)c1cc[c]nn1; 134.9
- C-H: [C]#Cc1ccc(C(=O)O)nn1 + hydrogen atom, [H]; 134.3
- C-H: C#Cc1c[c]c(C(=O)O)nn1 + hydrogen atom, [H]; 114.8
- O-H: C#Cc1ccc(C([O])=O)nn1 + hydrogen atom, [H]; 113.9
- C-H: C#Cc1[c]cc(C(=O)O)nn1 + hydrogen atom, [H]; 113.4
- C-O: C#Cc1ccc([C]=O)nn1 + hydroxyl radical, [OH]; 113.3
- C-C: C#Cc1cc[c]nn1 + O=[C]O; 103.4

## CC(C)(C)CC(O)CC=[N+]=[N-]

- O-H: CC(C)(C)CC([O])CC=[N+]=[N-] + hydrogen atom, [H]; 105.3
- C-H: [CH2]C(C)(C)CC(O)CC=[N+]=[N-] + hydrogen atom, [H]; 102.5
- C-H: CC(C)(C)[CH]C(O)CC=[N+]=[N-] + hydrogen atom, [H]; 99.6
- C-O: CC(C)(C)C[CH]CC=[N+]=[N-] + hydroxyl radical, [OH]; 95.1
- C-H: CC(C)(C)CC(O)C[C]=[N+]=[N-] + hydrogen atom, [H]; 94.6
- C-H: CC(C)(C)C[C](O)CC=[N+]=[N-] + hydrogen atom, [H]; 92.8
- C-C: [CH2]C(O)CC(C)(C)C + [CH]=[N+]=[N-]; 87.8
- C-C: methyl radical, [CH3] + C[C](C)CC(O)CC=[N+]=[N-]; 86.4
- C-C: tert-butyl radical, C[C](C)C + [CH2]C(O)CC=[N+]=[N-]; 86.2
- C-C: [CH2]C(C)(C)C + [N-]=[N+]=CC[CH]O; 85.6
- C-H: CC(C)(C)CC(O)[CH]C=[N+]=[N-] + hydrogen atom, [H]; 75.6
- C-C: CC(C)(C)C[CH]O + [CH2]C=[N+]=[N-]; 68.2

## CC(C)c1ccccc1C(F)(F)F

- C-F: CC(C)c1ccccc1[C](F)F + fluorine atom, [F]; 121.2
- C-H: CC(C)c1cc[c]cc1C(F)(F)F + hydrogen atom, [H]; 113.5
- C-H: CC(C)c1ccc[c]c1C(F)(F)F + hydrogen atom, [H]; 113.5
- C-H: CC(C)c1c[c]ccc1C(F)(F)F + hydrogen atom, [H]; 112.7
- C-H: CC(C)c1[c]cccc1C(F)(F)F + hydrogen atom, [H]; 112.2
- C-C: CC(C)c1[c]cccc1 + F[C](F)F; 108.6
- C-H: [CH2]C(C)c1ccccc1C(F)(F)F + hydrogen atom, [H]; 101.5
- C-C: isopropyl radical, C[CH]C + FC(F)(F)c1[c]cccc1; 100.8
- C-H: C[C](C)c1ccccc1C(F)(F)F + hydrogen atom, [H]; 91.9
- C-C: methyl radical, [CH3] + C[CH]c1ccccc1C(F)(F)F; 76.5

## CN(C)C1CC([N+](=O)[O-])CO1

- C-H: CN(C)C1[CH]C([N+](=O)[O-])CO1 + hydrogen atom, [H]; 98.8
- C-H: CN(C)C1C[C]([N+](=O)[O-])CO1 + hydrogen atom, [H]; 95.3
- C-H: [CH2]N(C)C1CC([N+](=O)[O-])CO1 + hydrogen atom, [H]; 94.2
- C-H: CN(C)[C]1CC([N+](=O)[O-])CO1 + hydrogen atom, [H]; 93.6
- C-H: CN(C)C1CC([N+](=O)[O-])[CH]O1 + hydrogen atom, [H]; 91.6
- C-N: C[N]C + O=[N+]([O-])C1C[CH]OC1; 80.8
- C-N: methyl radical, [CH3] + C[N]C1CC([N+](=O)[O-])CO1; 80.8
- C-N: CN(C)C1C[CH]CO1 + O=[N+][O-]; 60.2

## O=Cc1cc(S)cc(Br)c1

- C-H: O=Cc1[c]c(Br)cc(S)c1 + hydrogen atom, [H]; 115.4
- C-H: O=Cc1[c]c(S)cc(Br)c1 + hydrogen atom, [H]; 115.0
- C-H: O=Cc1cc(S)[c]c(Br)c1 + hydrogen atom, [H]; 114.5
- C-C: formyl radical, [CH]=O + Sc1c[c]cc(Br)c1; 98.3
- C-H: O=[C]c1cc(S)cc(Br)c1 + hydrogen atom, [H]; 91.4
- C-S: O=Cc1c[c]cc(Br)c1 + sulfanyl radical, [SH]; 87.7
- S-H: O=Cc1cc([S])cc(Br)c1 + hydrogen atom, [H]; 81.8
- C-Br: O=Cc1c[c]cc(S)c1 + bromine atom, [Br]; 81.6